**Tautomers (calculated, isolated molecules, 298.15 K, ±0.4 to 1 kcal/mol)**

tautomer A: tautomer B, ΔH (A to B) (kcal/mol), ΔG (A to B) (kcal/mol)
OCCc1cccc2n[nH]cc12: OCCc1cccc2[nH]ncc12, -4.3, -4.5
C=Cc1cc([N+](=O)[O-])[nH]c(=S)c1: C=Cc1cc(S)nc([N+](=O)[O-])c1, -2.7, -3.2
O=NC(CC=C(O)O)c1ccccc1: O=NC(CCC(=O)O)c1ccccc1, -23.8, -23.9
O=C(O)CCC(=NO)c1ccccc1: O=NC(CCC(=O)O)c1ccccc1, 17.9, 17.5
ON=C(CC=C(O)O)c1ccccc1: O=NC(CCC(=O)O)c1ccccc1, -3.9, -5.1
CS(=O)(=O)c1cc(F)[nH]n1: CS(=O)(=O)c1cc(F)n[nH]1, -3.8, -3.7
N#CCCCCC=CO: N#CCCCCCC=O, -8.7, -9.3
CCc1nc(C(=O)O)ccc1C=C(C(=O)C(=N)O)c1cocn1: CCc1nc(C(=O)O)ccc1C=C(C(=O)C(N)=O)c1cocn1, -17.9, -17.6
C=Cc1nc(C(=O)O)ccc1CC(C(=O)C(=N)O)c1cocn1: CCc1nc(C(=O)O)ccc1C=C(C(=O)C(N)=O)c1cocn1, -17.5, -18.2
CC=C1NC(C(=O)O)=CC=C1C=C(C(=O)C(=N)O)c1cocn1: CCc1nc(C(=O)O)ccc1C=C(C(=O)C(N)=O)c1cocn1, -32.6, -32.3
C=Cc1nc(=C(O)O)ccc1=CC(C(=O)C(=N)O)c1cocn1: CCc1nc(C(=O)O)ccc1C=C(C(=O)C(N)=O)c1cocn1, -55.3, -55.7
C=C(O)c1cc(C)cc(-c2ccccc2)c1: CC(=O)c1cc(C)cc(-c2ccccc2)c1, -12.4, -12.8
COC1=C(O)OC(C)C1: COC1CC(C)OC1=O, -26.7, -26.1
CC(=O)N=c1cns[nH]1: CC(=O)Nc1cnsn1, -16.7, -17.2
C=C(O)Nc1cnsn1: CC(=O)Nc1cnsn1, -23.5, -24.2
C=C(O)N=c1cns[nH]1: CC(=O)Nc1cnsn1, -41.6, -42.5
CC(O)=Nc1cnsn1: CC(=O)Nc1cnsn1, -6.1, -7.0
CC(CCC(F)(F)F)=C(O)N=[N+]=[N-]: CC(CCC(F)(F)F)C(=O)N=[N+]=[N-], -19.8, -19.1
CC(=C1NN=C(S(=O)(=O)C2CCCCN2)N1)C(C)C: CC(C)C(C)c1nnc(S(=O)(=O)C2CCCCN2)[nH]1, -26.0, -25.2
CC(C)C(C)c1n[nH]c(S(=O)(=O)C2CCCCN2)n1: CC(C)C(C)c1nnc(S(=O)(=O)C2CCCCN2)[nH]1, 1.2, 1.1
CC(C)C(C)c1nc(S(=O)(=O)C2CCCCN2)n[nH]1: CC(C)C(C)c1nnc(S(=O)(=O)C2CCCCN2)[nH]1, 2.3, 2.5
CC(=C1N=C(S(=O)(=O)C2CCCCN2)NN1)C(C)C: CC(C)C(C)c1nnc(S(=O)(=O)C2CCCCN2)[nH]1, -30.9, -30.3